Conformers (computed, isolated molecules, atoms numbered as in the SMILES, hydrogens last, ±0.1 kcal/mol)

**C#CC[C@H](C)c1cncc(S[C@@H]2CC(C)(C)C[C@@H]2C)c1C#C**

conformer: shape | ΔE (kcal/mol)
1: C2-C3-C4-C5 -63°; C3-C4-C6-C7 99°; C9-C10-S11-C12 111°; C10-S11-C12-C13 -64° | 0.00
2: C2-C3-C4-C5 -64°; C3-C4-C6-C7 53°; C9-C10-S11-C12 -7°; C10-S11-C12-C13 -71° | 0.62
3: C2-C3-C4-C5 -63°; C3-C4-C6-C7 101°; C9-C10-S11-C12 53°; C10-S11-C12-C13 -166° | 0.64
4: C2-C3-C4-C5 -179°; C3-C4-C6-C7 28°; C9-C10-S11-C12 -67°; C10-S11-C12-C13 -70° | 1.09
5: C2-C3-C4-C5 64°; C3-C4-C6-C7 100°; C9-C10-S11-C12 53°; C10-S11-C12-C13 178° | 1.10

**CC(=O)O[C@H](CC(=O)O)Cc1cccs1**

1: C1-C2-O4-C5 -180°; C2-O4-C5-C6 -79°; O4-C5-C6-C7 178°; C5-C6-C7-O8 -5°; C6-C7-O9-H22 179° | 0.00
2: C1-C2-O4-C5 176°; C2-O4-C5-C6 -153°; O4-C5-C6-C7 67°; C5-C6-C7-O8 17°; C6-C7-O9-H22 -178° | 0.30
3: C1-C2-O4-C5 176°; C2-O4-C5-C6 -154°; O4-C5-C6-C7 67°; C5-C6-C7-O8 18°; C6-C7-O9-H22 -178° | 0.31
4: C1-C2-O4-C5 -175°; C2-O4-C5-C6 -85°; O4-C5-C6-C7 173°; C5-C6-C7-O8 -4°; C6-C7-O9-H22 179° | 0.60
5: C1-C2-O4-C5 175°; C2-O4-C5-C6 -154°; O4-C5-C6-C7 67°; C5-C6-C7-O8 16°; C6-C7-O9-H22 -178° | 0.95

**C=C[C@H](N/C=C/N(C)C)Oc1ccccc1**

1: C1-C2-C3-N4 128°; C2-C3-N4-C5 -67°; C3-N4-C5-C6 -127°; C5-C6-N7-C8 134°; C2-C3-O10-C11 -178° | 0.00
2: C1-C2-C3-N4 -114°; C2-C3-N4-C5 173°; C3-N4-C5-C6 4°; C5-C6-N7-C8 138°; C2-C3-O10-C11 -93° | 0.91
3: C1-C2-C3-N4 -114°; C2-C3-N4-C5 178°; C3-N4-C5-C6 132°; C5-C6-N7-C8 8°; C2-C3-O10-C11 -88° | 1.17
4: C1-C2-C3-N4 -112°; C2-C3-N4-C5 161°; C3-N4-C5-C6 17°; C5-C6-N7-C8 -136°; C2-C3-O10-C11 -91° | 1.62
5: C1-C2-C3-N4 -99°; C2-C3-N4-C5 -60°; C3-N4-C5-C6 -134°; C5-C6-N7-C8 134°; C2-C3-O10-C11 -174° | 1.92

**CP(C)NC(=S)NCc1ccccc1**

1: C1-P2-N4-C5 129°; P2-N4-C5-S6 -180°; N4-C5-N7-C8 178°; C5-N7-C8-C9 -103°; N7-C8-C9-C10 -123° | 0.00
2: C1-P2-N4-C5 131°; P2-N4-C5-S6 176°; N4-C5-N7-C8 175°; C5-N7-C8-C9 -104°; N7-C8-C9-C10 -123° | 0.01
3: C1-P2-N4-C5 135°; P2-N4-C5-S6 179°; N4-C5-N7-C8 -179°; C5-N7-C8-C9 -151°; N7-C8-C9-C10 -120° | 0.53
4: C1-P2-N4-C5 122°; P2-N4-C5-S6 -174°; N4-C5-N7-C8 -173°; C5-N7-C8-C9 79°; N7-C8-C9-C10 -134° | 1.06
5: C1-P2-N4-C5 179°; P2-N4-C5-S6 0°; N4-C5-N7-C8 11°; C5-N7-C8-C9 -71°; N7-C8-C9-C10 146° | 2.42

**CC(=O)Oc1ccnc(C=O)c1**

1: C1-C2-O4-C5 -178°; C2-O4-C5-C6 50°; N8-C9-C10-O11 -180° | 0.00
2: C1-C2-O4-C5 -180°; C2-O4-C5-C6 -135°; N8-C9-C10-O11 -1° | 4.43
3: C1-C2-O4-C5 4°; C2-O4-C5-C6 -101°; N8-C9-C10-O11 180° | 5.02

**C#CC[C@H](CCl)N=O**

1: C2-C3-C4-C5 -61°; C3-C4-C5-Cl6 -59°; C3-C4-N7-O8 -1° | 0.00
2: C2-C3-C4-C5 -62°; C3-C4-C5-Cl6 176°; C3-C4-N7-O8 -111° | 0.89
3: C2-C3-C4-C5 -177°; C3-C4-C5-Cl6 66°; C3-C4-N7-O8 -123° | 1.61
4: C2-C3-C4-C5 -176°; C3-C4-C5-Cl6 177°; C3-C4-N7-O8 -115° | 1.68
5: C2-C3-C4-C5 52°; C3-C4-C5-Cl6 65°; C3-C4-N7-O8 -119° | 1.89